Geometry (calculated, isolated molecules, Å, at the energy minimum)

18
C5H10N2O
N -0.832 -1.471 1.769
H 1.949 1.937 -0.557
H -0.244 0.748 -2.269
C -1.500 -0.840 0.630
C 0.439 -1.217 1.343
O 1.520 -1.401 1.836
H 2.245 0.482 0.411
C 1.699 0.885 -0.437
H -1.174 -1.795 2.659
H -2.003 0.092 0.878
C -0.093 -0.614 0.022
H 2.013 0.348 -1.344
H 0.114 -1.261 -0.844
H -2.159 -1.506 0.077
N 0.265 0.764 -0.204
H -1.545 1.219 -1.154
C -0.474 1.290 -1.339
H -0.220 2.339 -1.479

Structure: CN(C)[C@@H]1CNC1=O

42
C18H22N2
C -3.885 1.854 1.811
C -1.578 1.153 1.352
C -4.255 0.550 2.001
C -2.547 2.185 1.483
H 1.983 1.125 2.571
H 2.308 -2.096 0.733
H -4.590 2.668 1.901
C 0.009 2.864 0.843
H 0.197 -3.046 -2.068
H 3.048 -3.471 -1.100
H 2.457 -1.340 -3.078
H -0.717 -0.905 -1.005
H 1.580 -3.541 -3.050
H 0.999 3.215 0.585
C 0.854 0.500 0.825
C 1.979 -3.299 -0.910
H -0.808 4.862 0.855
H 2.582 1.809 1.060
C -3.300 -0.481 1.870
H -0.281 -1.122 -3.433
C 2.152 0.917 1.516
N 1.734 -2.108 -0.099
C 0.427 -0.573 -2.812
H 1.538 1.133 -1.104
H 0.534 -0.442 1.267
C 1.273 -2.930 -2.203
H -1.289 -0.997 1.449
C -0.241 1.524 1.019
H -3.598 -1.509 2.019
C -0.167 -0.094 -1.490
C -1.025 3.809 0.995
H 3.065 -0.659 -0.921
H -0.845 0.751 -1.600
H 0.770 0.289 -3.387
C 1.079 0.236 -0.667
C 2.011 -0.953 -0.964
H 2.898 0.125 1.442
H -5.278 0.306 2.251
N -2.263 3.507 1.305
H 1.569 -4.185 -0.427
C 1.620 -1.444 -2.389
C -1.998 -0.189 1.554

Structure: C[C@@H](c1ccnc2ccccc12)[C@@H]1CC[C@@H]2CCN[C@@H]21

42
C18H22N2
C 0.717 2.700 -2.064
H 0.958 1.317 1.918
H -1.803 2.024 -2.117
C -1.281 -0.028 1.347
H 1.159 2.037 -0.158
C -1.086 1.207 -2.260
C 3.493 -1.573 1.473
H 4.986 -0.107 1.867
H -0.213 2.244 -4.003
C 3.929 -0.307 1.758
C 1.165 -0.797 1.472
H -3.062 -1.286 1.475
C -1.852 -0.088 -2.461
C -0.222 -1.106 1.308
C -2.340 -0.417 -1.016
H 0.326 3.708 -2.204
N 1.762 -3.141 1.074
H 0.753 0.919 -3.336
C 2.111 -1.849 1.334
H -2.677 -0.004 -3.165
C 0.480 -3.396 0.970
H 4.178 -2.400 1.352
H -0.893 0.799 1.942
C 2.996 0.738 1.921
C -0.417 0.978 -0.922
C 0.072 1.734 -3.084
C -0.537 -2.424 1.082
H 0.254 0.110 -1.035
C -1.588 0.550 -0.049
H 3.341 1.733 2.166
H -3.269 0.346 2.090
H -3.417 -0.293 -0.921
N 0.328 2.211 -0.705
C -2.569 -0.487 2.028
C 1.652 0.501 1.780
H 1.800 2.749 -2.173
H -2.206 1.438 0.117
H -1.182 -0.869 -2.824
H -2.373 -0.846 3.038
H 0.209 -4.428 0.779
H -2.116 -1.455 -0.775
H -1.564 -2.743 0.983

Structure: C[C@@H](c1ccnc2ccccc12)[C@@H]1CC[C@@H]2CCN[C@H]21